Reaction energies (calculated, isolated molecules, 298.15 K, machine-learned potential, ±3 kJ/mol):

{"reaction": "C=Cc1cc(O)n[nH]1 + Br -> CC(Br)c1cc(O)n[nH]1", "delta_h_kj_per_mol": -64.9}
{"reaction": "C=Cc1cc(O)n[nH]1 + C -> C=C + Cc1cc(O)n[nH]1", "delta_h_kj_per_mol": 27.4}
{"reaction": "COc1nc(C(C)C)c[nH]1 + ClCl -> CC(C)c1c[nH]c(OCCl)n1 + Cl", "delta_h_kj_per_mol": -121.5}
{"reaction": "COc1nc(C(C)C)c[nH]1 + C -> CCC + COc1nc(C)c[nH]1", "delta_h_kj_per_mol": 18.1}
{"reaction": "C#CCOC(=O)C(O)SC + OO -> C#CCOC(=O)C(O)S(C)=O + O", "delta_h_kj_per_mol": -214.5}
{"reaction": "C#CCOC(=O)C(O)SC + [H][H] -> C=CCOC(=O)C(O)SC", "delta_h_kj_per_mol": -182.3}
{"reaction": "O=Cc1nnc2ncc(C(=O)OB(O)O)c(S)c2n1 + C#N -> N#CC(O)c1nnc2ncc(C(=O)OB(O)O)c(S)c2n1", "delta_h_kj_per_mol": -70.6}
{"reaction": "O=Cc1nnc2ncc(C(=O)OB(O)O)c(S)c2n1 + OO -> O=C(O)c1nnc2ncc(C(=O)OB(O)O)c(S)c2n1 + O", "delta_h_kj_per_mol": -345.7}
{"reaction": "NNc1nc[nH]n1 + ClCl -> NNc1n[nH]c(Cl)n1 + Cl", "delta_h_kj_per_mol": -111.3}
{"reaction": "NNc1nc[nH]n1 + O[N+](=O)[O-] -> NNc1n[nH]c([N+](=O)[O-])n1 + O", "delta_h_kj_per_mol": -94.4}
{"reaction": "CC(C)CCOO + CSC -> CC(C)CCO + CS(C)=O", "delta_h_kj_per_mol": -186.4}
{"reaction": "CC(C)CCOO + ClCl -> CC(C)CC(Cl)OO + Cl", "delta_h_kj_per_mol": -145.6}